Electron affinities of radicals, calculated (isolated molecules, 298.15 K, machine-learned potential, ±0.5 kcal/mol):

radical	anion	electron affinity (kcal/mol)
[NH]C(C(N)=O)C(=O)NCCN	[NH-]C(C(N)=O)C(=O)NCCN	44.4
NCCNC(=O)[C](N)C(N)=O	NCCNC(=O)[C-](N)C(N)=O	46.2
[NH]C(=O)C(N)C(=O)NCCN	[NH-]C(=O)C(N)C(=O)NCCN	76.1
NCC[N]C(=O)C(N)C(N)=O	NCC[N-]C(=O)C(N)C(N)=O	79.5